## Effects of one substituent, computed (isolated molecules, 298.15 K, ±0.02 eV)

### Bond dissociation enthalpy

| substituent | molecule | product | bond dissociation enthalpy (eV) |
| --- | --- | --- | --- |
| dimethylamino | CN(C)c1cccc(C(=O)OCC2CC2)c1 | CN(C)c1cccc(C(=O)O[CH]C2CC2)c1 + [H] | 4.185 |
| carbamoyl | NC(=O)c1cccc(C(=O)OCC2CC2)c1 | NC(=O)c1cccc(C(=O)O[CH]C2CC2)c1 + [H] | 4.175 |
| cyclopropyl | O=C(OCC1CC1)c1cccc(C2CC2)c1 | O=C(O[CH]C1CC1)c1cccc(C2CC2)c1 + [H] | 4.104 |
| ethynyl | C#Cc1cccc(C(=O)OCC2CC2)c1 | C#Cc1cccc(C(=O)O[CH]C2CC2)c1 + [H] | 4.165 |
| hydroxymethyl | O=C(OCC1CC1)c1cccc(CO)c1 | O=C(O[CH]C1CC1)c1cccc(CO)c1 + [H] | 4.161 |
| isopropyl | CC(C)c1cccc(C(=O)OCC2CC2)c1 | CC(C)c1cccc(C(=O)O[CH]C2CC2)c1 + [H] | 4.150 |
| acetamido | CC(=O)Nc1cccc(C(=O)OCC2CC2)c1 | CC(=O)Nc1cccc(C(=O)O[CH]C2CC2)c1 + [H] | 4.210 |
| chloro | O=C(OCC1CC1)c1cccc(Cl)c1 | O=C(O[CH]C1CC1)c1cccc(Cl)c1 + [H] | 4.159 |
| bromo | O=C(OCC1CC1)c1cccc(Br)c1 | O=C(O[CH]C1CC1)c1cccc(Br)c1 + [H] | 4.160 |
| aminomethyl | NCc1cccc(C(=O)OCC2CC2)c1 | NCc1cccc(C(=O)O[CH]C2CC2)c1 + [H] | 4.167 |
| acetyl | CC(=O)c1cccc(C(=O)OCC2CC2)c1 | CC(=O)c1cccc(C(=O)O[CH]C2CC2)c1 + [H] | 4.165 |
| H | O=C(OCC1CC1)c1ccccc1 | O=C(O[CH]C1CC1)c1ccccc1 + [H] | 4.157 |
| formyl | O=Cc1cccc(C(=O)OCC2CC2)c1 | O=Cc1cccc(C(=O)O[CH]C2CC2)c1 + [H] | 4.167 |
| vinyl | C=Cc1cccc(C(=O)OCC2CC2)c1 | C=Cc1cccc(C(=O)O[CH]C2CC2)c1 + [H] | 4.152 |
| ethyl | CCc1cccc(C(=O)OCC2CC2)c1 | CCc1cccc(C(=O)O[CH]C2CC2)c1 + [H] | 4.153 |
| fluoro | O=C(OCC1CC1)c1cccc(F)c1 | O=C(O[CH]C1CC1)c1cccc(F)c1 + [H] | 4.164 |
| hydroxy | O=C(OCC1CC1)c1cccc(O)c1 | O=C(O[CH]C1CC1)c1cccc(O)c1 + [H] | 4.178 |
| methoxycarbonyl | COC(=O)c1cccc(C(=O)OCC2CC2)c1 | COC(=O)c1cccc(C(=O)O[CH]C2CC2)c1 + [H] | 4.184 |
| acetoxy | CC(=O)Oc1cccc(C(=O)OCC2CC2)c1 | CC(=O)Oc1cccc(C(=O)O[CH]C2CC2)c1 + [H] | 4.156 |
| nitro | O=C(OCC1CC1)c1cccc([N+](=O)[O-])c1 | O=C(O[CH]C1CC1)c1cccc([N+](=O)[O-])c1 + [H] | 4.167 |

| substituent | molecule | product | bond dissociation enthalpy (eV) |
| --- | --- | --- | --- |
| methyl | COC(=O)CCc1cccc(C)c1 | COC(=O)CCc1[c]ccc(C)c1 + [H] | 4.883 |
| methoxy | COC(=O)CCc1cccc(OC)c1 | COC(=O)CCc1[c]ccc(OC)c1 + [H] | 4.915 |
| carboxy | COC(=O)CCc1cccc(C(=O)O)c1 | COC(=O)CCc1[c]ccc(C(=O)O)c1 + [H] | 4.895 |
| methylthio | COC(=O)CCc1cccc(SC)c1 | COC(=O)CCc1[c]ccc(SC)c1 + [H] | 4.905 |
| phenyl | COC(=O)CCc1cccc(-c2ccccc2)c1 | COC(=O)CCc1[c]ccc(-c2ccccc2)c1 + [H] | 4.884 |
| ethyl | CCc1cccc(CCC(=O)OC)c1 | CCc1cc[c]c(CCC(=O)OC)c1 + [H] | 4.882 |
| ethynyl | C#Cc1cccc(CCC(=O)OC)c1 | C#Cc1cc[c]c(CCC(=O)OC)c1 + [H] | 4.891 |
| cyclopropyl | COC(=O)CCc1cccc(C2CC2)c1 | COC(=O)CCc1[c]ccc(C2CC2)c1 + [H] | 4.891 |
| trifluoromethyl | COC(=O)CCc1cccc(C(F)(F)F)c1 | COC(=O)CCc1[c]ccc(C(F)(F)F)c1 + [H] | 4.895 |
| H | COC(=O)CCc1ccccc1 | COC(=O)CCc1[c]cccc1 + [H] | 4.869 |
| fluoro | COC(=O)CCc1cccc(F)c1 | COC(=O)CCc1[c]ccc(F)c1 + [H] | 4.914 |
| vinyl | C=Cc1cccc(CCC(=O)OC)c1 | C=Cc1cc[c]c(CCC(=O)OC)c1 + [H] | 4.887 |
| methoxycarbonyl | COC(=O)CCc1cccc(C(=O)OC)c1 | COC(=O)CCc1[c]ccc(C(=O)OC)c1 + [H] | 4.909 |
| chloro | COC(=O)CCc1cccc(Cl)c1 | COC(=O)CCc1[c]ccc(Cl)c1 + [H] | 4.906 |
| acetyl | COC(=O)CCc1cccc(C(C)=O)c1 | COC(=O)CCc1[c]ccc(C(C)=O)c1 + [H] | 4.877 |
| methylsulfonyl | COC(=O)CCc1cccc(S(C)(=O)=O)c1 | COC(=O)CCc1[c]ccc(S(C)(=O)=O)c1 + [H] | 4.886 |
| hydroxy | COC(=O)CCc1cccc(O)c1 | COC(=O)CCc1[c]ccc(O)c1 + [H] | 4.919 |
| amino | COC(=O)CCc1cccc(N)c1 | COC(=O)CCc1[c]ccc(N)c1 + [H] | 4.920 |
| cyano | COC(=O)CCc1cccc(C#N)c1 | COC(=O)CCc1[c]ccc(C#N)c1 + [H] | 4.896 |
| formyl | COC(=O)CCc1cccc(C=O)c1 | COC(=O)CCc1[c]ccc(C=O)c1 + [H] | 4.879 |

### Deprotonation enthalpy

| substituent | molecule | product | deprotonation enthalpy (eV) |
| --- | --- | --- | --- |
| aminomethyl | NCCC(=O)CCc1ccccc1 | NCCC(=O)[CH-]Cc1ccccc1 | 15.457 |
| acetoxy | CC(=O)OCC(=O)CCc1ccccc1 | CC(=O)OCC(=O)[CH-]Cc1ccccc1 | 15.380 |
| ethynyl | C#CCC(=O)CCc1ccccc1 | C#CCC(=O)[CH-]Cc1ccccc1 | 15.413 |
| methylthio | CSCC(=O)CCc1ccccc1 | CSCC(=O)[CH-]Cc1ccccc1 | 15.489 |
| cyano | N#CCC(=O)CCc1ccccc1 | N#CCC(=O)[CH-]Cc1ccccc1 | 15.168 |
| tert-butyl | CC(C)(C)CC(=O)CCc1ccccc1 | CC(C)(C)CC(=O)[CH-]Cc1ccccc1 | 15.555 |
| isopropyl | CC(C)CC(=O)CCc1ccccc1 | CC(C)CC(=O)[CH-]Cc1ccccc1 | 15.573 |
| hydroxy | O=C(CO)CCc1ccccc1 | O=C([CH-]Cc1ccccc1)CO | 15.301 |
| methoxycarbonyl | COC(=O)CC(=O)CCc1ccccc1 | COC(=O)CC(=O)[CH-]Cc1ccccc1 | 15.355 |
| acetamido | CC(=O)NCC(=O)CCc1ccccc1 | CC(=O)NCC(=O)[CH-]Cc1ccccc1 | 15.163 |
| amino | NCC(=O)CCc1ccccc1 | NCC(=O)[CH-]Cc1ccccc1 | 15.492 |
| fluoro | O=C(CF)CCc1ccccc1 | O=C([CH-]Cc1ccccc1)CF | 15.337 |
| methylsulfonyl | CS(=O)(=O)CC(=O)CCc1ccccc1 | CS(=O)(=O)CC(=O)[CH-]Cc1ccccc1 | 14.997 |
| mercapto | O=C(CS)CCc1ccccc1 | O=C([CH-]Cc1ccccc1)CS | 15.286 |
| trifluoromethyl | O=C(CCc1ccccc1)CC(F)(F)F | O=C([CH-]Cc1ccccc1)CC(F)(F)F | 15.198 |
| bromo | O=C(CBr)CCc1ccccc1 | O=C([CH-]Cc1ccccc1)CBr | 15.232 |
| dimethylphosphoryl | CP(C)(=O)CC(=O)CCc1ccccc1 | CP(C)(=O)CC(=O)[CH-]Cc1ccccc1 | 15.163 |
| carbamoyl | NC(=O)CC(=O)CCc1ccccc1 | NC(=O)CC(=O)[CH-]Cc1ccccc1 | 15.015 |
| hydroxymethyl | O=C(CCO)CCc1ccccc1 | O=C([CH-]Cc1ccccc1)CCO | 15.190 |
| ethyl | CCCC(=O)CCc1ccccc1 | CCCC(=O)[CH-]Cc1ccccc1 | 15.626 |